Relaxed molecules, calculated positions (Å). Atoms in the order of the SMILES, hydrogens last

## C=C/C=N\C(=O)CC(C)C

Positions:
C1 1.946 3.094 -1.686
C2 0.981 2.256 -1.293
C3 -0.119 2.722 -0.452
N4 -1.071 2.016 0.018
C5 -1.175 0.648 -0.289
O6 -1.569 0.257 -1.363
C7 -0.872 -0.251 0.887
C8 -0.735 -1.723 0.527
C9 0.503 -1.962 -0.331
C10 -0.679 -2.561 1.798
H11 2.765 2.765 -2.305
H12 1.929 4.136 -1.392
H13 0.990 1.216 -1.595
H14 -0.112 3.780 -0.198
H15 -1.681 -0.097 1.607
H16 0.036 0.116 1.377
H17 -1.615 -2.008 -0.051
H18 0.612 -3.021 -0.566
H19 0.445 -1.413 -1.269
H20 1.401 -1.647 0.205
H21 0.180 -2.275 2.409
H22 -0.581 -3.620 1.561
H23 -1.578 -2.430 2.400

Double bonds: C1=C2, C3=N4, C5=O6

## CC(=O)OCO[SiH2]c1ccccc1

Positions:
C1 -0.884 2.233 -0.474
C2 -0.055 1.403 -1.398
O3 1.148 1.416 -1.464
O4 -0.830 0.578 -2.141
C5 -0.128 -0.363 -2.951
O6 0.112 -1.542 -2.263
Si7 1.138 -1.790 -0.995
C8 0.493 -1.037 0.579
C9 1.276 -0.158 1.334
C10 0.795 0.395 2.516
C11 -0.486 0.082 2.959
C12 -1.284 -0.785 2.217
C13 -0.795 -1.341 1.041
H14 -1.135 1.614 0.389
H15 -1.809 2.541 -0.954
H16 -0.310 3.091 -0.141
H17 -0.801 -0.584 -3.772
H18 0.797 0.091 -3.299
H19 1.169 -3.257 -0.881
H20 2.483 -1.252 -1.271
H21 2.263 0.115 0.982
H22 1.414 1.075 3.086
H23 -0.863 0.512 3.877
H24 -2.281 -1.027 2.557
H25 -1.427 -2.011 0.471

Double bond: C2=O3
Aromatic bonds: C8:C9, C8:C13, C9:C10, C10:C11, C11:C12, C12:C13